Molecules relaxed and distorted, calculated positions (Å). Atoms in the order of the SMILES, hydrogens last

## O=C(CCl)[C@@H](O)[C@@H]1CO1

0.21 eV higher:
atom x y z
O1 0.38 -2.21 -1.04
C2 0.40 -1.37 -0.22
C3 0.26 -1.66 1.24
Cl4 1.81 -1.32 2.05
C5 0.52 0.14 -0.62
O6 0.80 0.18 -2.02
C7 -0.77 0.80 -0.35
C8 -0.78 2.20 0.09
O9 -1.04 1.16 1.00
H10 -0.49 -1.03 1.69
H11 0.02 -2.68 1.39
H12 1.29 0.60 -0.07
H13 0.76 -0.72 -2.34
H14 -1.69 0.47 -0.92
H15 0.17 2.72 0.23
H16 -1.62 2.84 -0.12

Relaxed:
atom x y z
O1 0.37 -2.23 -1.06
C2 0.38 -1.35 -0.22
C3 0.24 -1.66 1.25
Cl4 1.80 -1.34 2.05
C5 0.51 0.10 -0.65
O6 0.80 0.18 -2.01
C7 -0.79 0.83 -0.36
C8 -0.77 2.21 0.09
O9 -1.04 1.14 1.01
H10 -0.51 -1.03 1.72
H11 0.01 -2.72 1.38
H12 1.30 0.57 -0.05
H13 0.76 -0.73 -2.35
H14 -1.65 0.47 -0.92
H15 0.19 2.70 0.23
H16 -1.61 2.85 -0.11

## C=CCC(=C)/C=C\[Si](C)(C)C

Relaxed:
atom x y z
C1 -2.04 3.49 -0.83
C2 -2.30 2.69 0.20
C3 -2.25 1.20 0.13
C4 -1.18 0.56 0.99
C5 -0.22 1.25 1.61
C6 -1.26 -0.91 1.10
C7 -0.32 -1.78 0.70
Si8 1.25 -1.44 -0.26
C9 0.98 -0.14 -1.58
C10 1.69 -3.06 -1.08
C11 2.67 -0.93 0.85
H12 -2.09 4.57 -0.74
H13 -1.77 3.09 -1.80
H14 -2.56 3.12 1.16
H15 -3.21 0.78 0.44
H16 -2.09 0.88 -0.90
H17 -0.15 2.33 1.51
H18 0.51 0.75 2.23
H19 -2.19 -1.29 1.53
H20 -0.55 -2.83 0.88
H21 1.88 -0.04 -2.19
H22 0.74 0.83 -1.15
H23 0.16 -0.44 -2.24
H24 0.89 -3.39 -1.74
H25 2.60 -2.96 -1.68
H26 1.87 -3.84 -0.34
H27 2.80 -1.64 1.67
H28 2.52 0.06 1.27
H29 3.61 -0.91 0.28

1.83 eV higher:
atom x y z
C1 -2.03 3.50 -0.84
C2 -2.31 2.76 0.17
C3 -2.30 1.14 0.15
C4 -1.12 0.62 1.01
C5 -0.25 1.22 1.60
C6 -1.26 -0.90 1.07
C7 -0.28 -1.79 0.70
Si8 1.22 -1.46 -0.32
C9 0.98 -0.12 -1.64
C10 1.74 -3.08 -1.01
C11 2.71 -0.96 0.85
H12 -2.05 4.57 -0.68
H13 -1.78 3.08 -1.78
H14 -2.52 3.14 1.16
H15 -3.25 0.77 0.49
H16 -2.14 0.89 -0.92
H17 -0.19 2.37 1.59
H18 0.57 0.70 2.21
H19 -2.15 -1.33 1.54
H20 -0.56 -2.85 0.84
H21 1.85 -0.02 -2.16
H22 0.76 0.83 -1.17
H23 0.12 -0.39 -2.24
H24 0.88 -3.38 -1.75
H25 2.54 -3.01 -1.65
H26 1.89 -3.81 -0.35
H27 2.87 -1.59 1.66
H28 2.47 0.06 1.32
H29 3.67 -0.87 0.31